Conformers of CCc1ccc(C#Cc2ncno2)cc1F, computed (gas phase, atoms numbered as in the SMILES, hydrogens last, ±0.004 eV)

conformer  shape             energy above the lowest (eV)
1          C1-C2-C3-C4 100°  0.000
2          C1-C2-C3-C4 99°   0.037